**Conformers, computed (isolated molecules, atoms numbered as in the SMILES, hydrogens last, ±0.1 kcal/mol)**

**CO[C@H](Br)CCC(F)(F)F**

conformer	shape	ΔE (kcal/mol)
1	C1-O2-C3-Br4 -70°; O2-C3-C5-C6 54°; C3-C5-C6-C7 -179°; C5-C6-C7-F8 -60°	0.00
2	C1-O2-C3-Br4 -73°; O2-C3-C5-C6 -57°; C3-C5-C6-C7 -66°; C5-C6-C7-F8 69°	0.56
3	C1-O2-C3-Br4 -70°; O2-C3-C5-C6 -176°; C3-C5-C6-C7 174°; C5-C6-C7-F8 -60°	0.77
4	C1-O2-C3-Br4 -71°; O2-C3-C5-C6 -179°; C3-C5-C6-C7 71°; C5-C6-C7-F8 175°	0.96
5	C1-O2-C3-Br4 68°; O2-C3-C5-C6 -57°; C3-C5-C6-C7 179°; C5-C6-C7-F8 -61°	2.56

**CO[C@H](Br)CCC(F)F**

conformer	shape	ΔE (kcal/mol)
1	C1-O2-C3-Br4 -70°; O2-C3-C5-C6 54°; C3-C5-C6-C7 -179°; C5-C6-C7-F8 60°	0.00
2	C1-O2-C3-Br4 -70°; O2-C3-C5-C6 -63°; C3-C5-C6-C7 84°; C5-C6-C7-F8 64°	0.90
3	C1-O2-C3-Br4 -69°; O2-C3-C5-C6 -175°; C3-C5-C6-C7 174°; C5-C6-C7-F8 63°	1.04
4	C1-O2-C3-Br4 -70°; O2-C3-C5-C6 -174°; C3-C5-C6-C7 78°; C5-C6-C7-F8 178°	1.21
5	C1-O2-C3-Br4 -76°; O2-C3-C5-C6 -79°; C3-C5-C6-C7 52°; C5-C6-C7-F8 -80°	1.54

**CO[C@H](Br)CC[C@@H]1CO1**

conformer	shape	ΔE (kcal/mol)
1	C1-O2-C3-Br4 -76°; O2-C3-C5-C6 -63°; C3-C5-C6-C7 -63°; C5-C6-C7-C8 147°	0.00
2	C1-O2-C3-Br4 -70°; O2-C3-C5-C6 53°; C3-C5-C6-C7 180°; C5-C6-C7-C8 140°	0.83
3	C1-O2-C3-Br4 -70°; O2-C3-C5-C6 -62°; C3-C5-C6-C7 -175°; C5-C6-C7-C8 142°	1.04
4	C1-O2-C3-Br4 -71°; O2-C3-C5-C6 -64°; C3-C5-C6-C7 -177°; C5-C6-C7-C8 -95°	1.47
5	C1-O2-C3-Br4 -70°; O2-C3-C5-C6 55°; C3-C5-C6-C7 -179°; C5-C6-C7-C8 -95°	1.60

**CO[C@H](Br)CCN**

conformer	shape	ΔE (kcal/mol)
1	C1-O2-C3-Br4 -72°; O2-C3-C5-C6 -66°; C3-C5-C6-N7 -62°; C5-C6-N7-H16 -69°	0.00
2	C1-O2-C3-Br4 -71°; O2-C3-C5-C6 -172°; C3-C5-C6-N7 61°; C5-C6-N7-H16 -168°	0.19

**CO[C@H](Br)CCc1ccc(N)cc1**

conformer	shape	ΔE (kcal/mol)
1	C1-O2-C3-Br4 -72°; O2-C3-C5-C6 -61°; C3-C5-C6-C7 -57°; C5-C6-C7-C8 -73°; C9-C10-N11-H24 157°	0.00
2	C1-O2-C3-Br4 -70°; O2-C3-C5-C6 -64°; C3-C5-C6-C7 -178°; C5-C6-C7-C8 91°; C9-C10-N11-H24 156°	1.23
3	C1-O2-C3-Br4 -70°; O2-C3-C5-C6 -175°; C3-C5-C6-C7 175°; C5-C6-C7-C8 -88°; C9-C10-N11-H24 27°	1.43
4	C1-O2-C3-Br4 72°; O2-C3-C5-C6 -168°; C3-C5-C6-C7 57°; C5-C6-C7-C8 -104°; C9-C10-N11-H24 -156°	2.19
5	C1-O2-C3-Br4 70°; O2-C3-C5-C6 -57°; C3-C5-C6-C7 -62°; C5-C6-C7-C8 -79°; C9-C10-N11-H24 -27°	2.20

**CO[C@H](Br)CCc1cccs1**

conformer	shape	ΔE (kcal/mol)
1	C1-O2-C3-Br4 -72°; O2-C3-C5-C6 -59°; C3-C5-C6-C7 -55°; C5-C6-C7-C8 107°	0.00
2	C1-O2-C3-Br4 -72°; O2-C3-C5-C6 -59°; C3-C5-C6-C7 -57°; C5-C6-C7-C8 -74°	0.15
3	C1-O2-C3-Br4 -71°; O2-C3-C5-C6 -175°; C3-C5-C6-C7 58°; C5-C6-C7-C8 70°	0.72
4	C1-O2-C3-Br4 -70°; O2-C3-C5-C6 56°; C3-C5-C6-C7 -180°; C5-C6-C7-C8 -99°	1.13
5	C1-O2-C3-Br4 -69°; O2-C3-C5-C6 -61°; C3-C5-C6-C7 -178°; C5-C6-C7-C8 -94°	1.45